# Bond lengths and angles, calculated (gas phase, atoms numbered as in the SMILES, hydrogens last)

## CSC/C=N/O

bond,length (Å)
C1-S2,1.800
S2-C3,1.812
C3-C4,1.486
C4=N5,1.274
N5-O6,1.403

angle,value (degrees)
C1-S2-C3,99.0
S2-C3-C4,111.4
C3-C4-N5,118.9
C4-N5-O6,110.6

## C[Si](C)(C)/C(CBr)=N/O

bond,length (Å)
C1-Si2,1.865
Si2-C3,1.868
Si2-C4,1.857
Si2-C5,1.888
C5-C6,1.497
C6-Br7,1.955
C5=N8,1.284
N8-O9,1.404

angle,value (degrees)
C1-Si2-C3,109.7
C1-Si2-C4,111.6
C1-Si2-C5,107.9
C3-Si2-C4,111.2
C3-Si2-C5,107.2
C4-Si2-C5,109.0
Si2-C5-C6,121.9
Si2-C5-N8,115.8
C6-C5-N8,122.3
C5-C6-Br7,109.9
C5-N8-O9,112.4

## C[Si](C)(C)/C(CBr)=N\O

bond,length (Å)
C1-Si2,1.863
Si2-C3,1.867
Si2-C4,1.861
Si2-C5,1.907
C5-C6,1.495
C6-Br7,1.960
C5=N8,1.283
N8-O9,1.404

angle,value (degrees)
C1-Si2-C3,108.8
C1-Si2-C4,112.0
C1-Si2-C5,109.7
C3-Si2-C4,110.8
C3-Si2-C5,106.7
C4-Si2-C5,108.7
Si2-C5-C6,122.1
Si2-C5-N8,125.6
C6-C5-N8,112.3
C5-C6-Br7,109.5
C5-N8-O9,111.4

## C[Si](C)(C)/C(CC(F)(F)F)=N\O

bond,length (Å)
C1-Si2,1.868
Si2-C3,1.863
Si2-C4,1.860
Si2-C5,1.909
C5-C6,1.511
C6-C7,1.509
C7-F8,1.333
C7-F9,1.339
C7-F10,1.344
C5=N11,1.283
N11-O12,1.403

angle,value (degrees)
C1-Si2-C3,108.2
C1-Si2-C4,110.8
C1-Si2-C5,107.2
C3-Si2-C4,111.9
C3-Si2-C5,109.8
C4-Si2-C5,108.9
Si2-C5-C6,123.0
Si2-C5-N11,124.7
C6-C5-N11,112.4
C5-C6-C7,112.3
C6-C7-F8,112.2
C6-C7-F9,110.9
C6-C7-F10,112.1
F8-C7-F9,107.4